## Reaction enthalpies from bond strengths (calculated, gas phase, 298.15 K, bond dissociation enthalpies in kJ/mol, ±2 kJ/mol)

CC(=O)NC1CC(=O)N(C(C)(C)C)C1 + [H][H] -> CC(C)(C)N1CC(NC=O)CC1=O + C
Broken: C-C in CC(=O)NC1CC(=O)N(C(C)(C)C)C1 371.7, H-H in [H][H] 435.4
Formed: C-H in CC(C)(C)N1CC(NC=O)CC1=O 395.2, C-H in C 438.0
ΔH = 807.1 - 833.2 = -26.1 kJ/mol

CC(=O)NC1CC(=O)N(C=O)C1 + C -> CC1CC(=O)N(C=O)C1 + CC(N)=O
Broken: C-N in CC(=O)NC1CC(=O)N(C=O)C1 392.6, C-H in C 438.0
Formed: C-C in CC1CC(=O)N(C=O)C1 369.8, N-H in CC(N)=O 466.9
ΔH = 830.6 - 836.7 = -6.1 kJ/mol